**Conformers (calculated, gas phase, atoms numbered as in the SMILES, hydrogens last, machine-learned potential, ±0.4 kJ/mol)**

CP(C)[C@H]1S[C@H](Nc2oc3ccccc3c2CO)[C@@H]2NCOC[C@@H]21

conformer: shape | energy above the lowest (kJ/mol)
1: C1-P2-C4-S5 68°; S5-C6-N7-C8 179°; C6-N7-C8-O9 -56°; C15-C16-C17-O18 163°; C16-C17-O18-H40 -53°; C6 on C19 equatorial; C4 on C24 axial; hydrogen bond N7-H···O18 2.19 Å; hydrogen bond O18-H···N20 2.00 Å | 0.0
2: C1-P2-C4-S5 66°; S5-C6-N7-C8 66°; C6-N7-C8-O9 -161°; C15-C16-C17-O18 -113°; C16-C17-O18-H40 48°; C6 on C19 equatorial; C4 on C24 axial | 5.4
3: C1-P2-C4-S5 -169°; S5-C6-N7-C8 61°; C6-N7-C8-O9 42°; C15-C16-C17-O18 -144°; C16-C17-O18-H40 56°; C6 on C19 equatorial; C4 on C24 axial; hydrogen bond N7-H···O18 2.30 Å | 10.4
4: C1-P2-C4-S5 70°; S5-C6-N7-C8 107°; C6-N7-C8-O9 154°; C15-C16-C17-O18 -99°; C16-C17-O18-H40 -172°; C6 on C19 equatorial; C4 on C24 axial | 11.8
5: C1-P2-C4-S5 51°; S5-C6-N7-C8 179°; C6-N7-C8-O9 129°; C15-C16-C17-O18 -95°; C16-C17-O18-H40 54°; C6 on C19 equatorial; C4 on C24 axial | 23.6

C[C@H](CCl)[C@H]1CCC[C@@H]1[P@@](C)CP(C)C

1: C1-C2-C3-Cl4 -67°; C1-C2-C5-C6 179°; C8-C9-P10-C11 -42°; C9-P10-C12-P13 70°; P10-C12-P13-C14 172° | 0.0
2: C1-C2-C3-Cl4 -69°; C1-C2-C5-C6 173°; C8-C9-P10-C11 66°; C9-P10-C12-P13 -180°; P10-C12-P13-C14 -178° | 2.6
3: C1-C2-C3-Cl4 64°; C1-C2-C5-C6 179°; C8-C9-P10-C11 74°; C9-P10-C12-P13 180°; P10-C12-P13-C14 -78° | 3.8
4: C1-C2-C3-Cl4 -69°; C1-C2-C5-C6 177°; C8-C9-P10-C11 -56°; C9-P10-C12-P13 69°; P10-C12-P13-C14 176° | 4.7
5: C1-C2-C3-Cl4 71°; C1-C2-C5-C6 73°; C8-C9-P10-C11 -44°; C9-P10-C12-P13 179°; P10-C12-P13-C14 -75° | 5.7

CO[C@@H]1CC[C@H](c2ccc(C#N)cc2)CC1

1: C1-O2-C3-C4 -78°; C5-C6-C7-C8 117°; O2 on C3 axial; C7 on C6 equatorial | 0.0
2: C1-O2-C3-C4 -80°; C5-C6-C7-C8 -66° | 26.7
3: C1-O2-C3-C4 -171°; C5-C6-C7-C8 -68° | 26.9
4: C1-O2-C3-C4 -173°; C5-C6-C7-C8 -62° | 27.2
5: C1-O2-C3-C4 42°; C5-C6-C7-C8 -62°; O2 on C3 axial; C7 on C6 equatorial | 27.8

COOCc1ccc(N)cc1

1: C1-O2-O3-C4 -118°; O2-O3-C4-C5 68°; O3-C4-C5-C6 -102°; C7-C8-N9-H19 -157° | 0.0
2: C1-O2-O3-C4 177°; O2-O3-C4-C5 -180°; O3-C4-C5-C6 -88°; C7-C8-N9-H19 156° | 3.6
3: C1-O2-O3-C4 -118°; O2-O3-C4-C5 -179°; O3-C4-C5-C6 -88°; C7-C8-N9-H19 -157° | 4.5
4: C1-O2-O3-C4 115°; O2-O3-C4-C5 66°; O3-C4-C5-C6 -116°; C7-C8-N9-H19 -27° | 6.6
5: C1-O2-O3-C4 -129°; O2-O3-C4-C5 -66°; O3-C4-C5-C6 135°; C7-C8-N9-H19 -26° | 6.6